Geometry and vibrations, calculated (isolated molecules, Å, at the energy minimum):

**NCc1ccc(CO)cn1, C7H10N2O**

Frequencies (harmonic, cm-1): 30, 46, 92, 183, 208, 276, 299, 359, 378, 392, 415, 549, 594, 649, 749, 774, 845, 856, 909, 943, 953, 983, 996, 1042, 1066, 1124, 1146, 1169, 1202, 1243, 1261, 1276, 1323, 1359, 1376, 1402, 1421, 1437, 1488, 1517, 1528, 1614, 1650, 1674, 3027, 3043, 3095, 3101, 3152, 3181, 3196, 3495, 3575, 3834
Zero-point energy: 439.6 kJ/mol
Entropy at 298.15 K (vibrations below 60 cm^-1 counted as 60): 408.5 J/(mol K)
Rotational constants (GHz): 4.193, 0.671, 0.607

20
NCc1ccc(CO)cn1 C7H10N2O
C -1.0315 0.5880 0.4046
C -0.0598 0.2788 1.3581
N -0.8912 0.2682 -0.8840
H 3.3699 -0.9095 -0.6161
H -3.1111 0.5321 0.8168
H 1.8594 -0.6405 1.6785
C 1.0907 -0.3820 0.9622
H -2.7291 1.9671 -1.0710
H -0.2122 0.5584 2.3915
H 0.3041 -0.6158 -2.3043
O 2.6116 -2.7250 -0.2368
H 2.4211 -1.5606 -1.9517
C -2.3201 1.2838 0.7807
C 1.2491 -0.7189 -0.3806
C 2.4630 -1.4582 -0.8640
H 1.7989 -3.2167 -0.3727
C 0.2236 -0.3688 -1.2513
H -2.2307 1.6949 1.7859
H -2.0623 3.0867 -0.1172
N -2.7434 2.3381 -0.1286

**O=C(CS)C[C@@H](O)B(O)O, C4H9BO4S**

Frequencies (harmonic, cm-1): 36, 45, 62, 103, 122, 170, 225, 260, 272, 344, 384, 438, 491, 531, 552, 573, 589, 656, 687, 731, 792, 814, 876, 906, 996, 1021, 1048, 1077, 1107, 1125, 1189, 1219, 1230, 1263, 1320, 1359, 1392, 1437, 1459, 1467, 1469, 1754, 2703, 2996, 3027, 3079, 3086, 3152, 3789, 3797, 3858
Zero-point energy: 377.3 kJ/mol
Entropy at 298.15 K (vibrations below 60 cm^-1 counted as 60): 450.4 J/(mol K)
Rotational constants (GHz): 2.082, 0.523, 0.440

19
O=C(CS)C[C@@H](O)B(O)O C4H9BO4S
H 0.3823 3.0592 1.7172
C -0.4948 -1.4087 0.2413
H 1.6832 3.2740 -1.3722
H -1.2064 1.1672 -0.2951
C -0.2849 1.1057 0.2974
H 1.0597 -2.8347 -0.2179
H 1.2971 -0.3437 0.5643
H -1.7770 -2.8505 -1.8375
O 0.8368 3.3116 0.9059
O -0.6069 1.1904 1.6890
H -0.4828 -3.5484 0.3218
H 0.6973 -0.2429 -1.0818
C 0.3889 -0.2179 -0.0344
H -1.2474 0.4932 1.8621
S -0.4528 -2.9204 -2.0167
O -1.5552 -1.3129 0.8276
C -0.0253 -2.7536 -0.2596
B 0.6190 2.3628 -0.0361
O 1.1693 2.4696 -1.2752

**C#CC(=C=O)COC(C)=O, C7H6O3**

Frequencies (harmonic, cm-1): 38, 45, 82, 98, 123, 175, 193, 320, 347, 428, 479, 497, 553, 577, 611, 659, 673, 691, 772, 852, 980, 1020, 1055, 1074, 1237, 1269, 1296, 1393, 1398, 1421, 1480, 1486, 1487, 1790, 2161, 2200, 3067, 3097, 3143, 3165, 3183, 3464
Zero-point energy: 299.5 kJ/mol
Entropy at 298.15 K (vibrations below 60 cm^-1 counted as 60): 429.1 J/(mol K)
Rotational constants (GHz): 1.930, 0.972, 0.745

16
C#CC(=C=O)COC(C)=O C7H6O3
C 0.0339 1.2679 0.9354
C -0.5028 -2.1936 -2.7180
O -0.3104 0.5934 1.8741
C 0.0380 -1.5180 -0.2359
C -0.2730 -1.8952 -1.5707
C -0.7406 -1.9654 0.7464
O 0.8116 0.7978 -0.0582
H 1.5391 -0.7557 1.0921
O -1.4112 -2.3814 1.5866
H -0.9505 2.7714 -0.1889
H -0.7085 -2.4586 -3.7248
H -0.8874 3.0703 1.5640
C 1.1709 -0.5890 0.0835
H 0.5589 3.2940 0.5433
H 1.9690 -0.7379 -0.6360
C -0.3370 2.6999 0.7071

**CC(=O)[C@@H]1C[C@@]1(CN(C)C)NC(=O)c1ncno1, C11H16N4O3**

Frequencies (harmonic, cm-1): 32, 33, 46, 54, 58, 67, 97, 128, 139, 156, 183, 196, 222, 260, 270, 299, 314, 350, 381, 392, 411, 436, 461, 502, 534, 562, 599, 635, 640, 665, 766, 796, 814, 857, 872, 921, 923, 942, 956, 964, 975, 1000, 1018, 1029, 1054, 1062, 1070, 1077, 1087, 1124, 1127, 1174, 1183, 1206, 1210, 1233, 1272, 1286, 1307, 1315, 1356, 1364, 1393, 1410, 1434, 1444, 1472, 1475, 1481, 1488, 1492, 1494, 1499, 1510, 1511, 1520, 1556, 1605, 1763, 1765, 2947, 2952, 2994, 3039, 3070, 3080, 3086, 3110, 3127, 3131, 3145, 3165, 3194, 3246, 3276, 3590
Zero-point energy: 723.2 kJ/mol
Entropy at 298.15 K (vibrations below 60 cm^-1 counted as 60): 581.2 J/(mol K)
Rotational constants (GHz): 0.599, 0.270, 0.215

34
CC(=O)[C@@H]1C[C@@]1(CN(C)C)NC(=O)c1ncno1 C11H16N4O3
O -3.4726 2.3363 -1.0224
C 2.7850 1.0757 -0.6116
C -4.7217 1.6958 0.5634
O 3.5694 0.1590 -0.4807
C 1.6484 1.2852 0.3336
H -5.5931 1.5494 1.1769
H 3.6516 1.7747 -2.4340
C 2.8609 2.0570 -1.7465
C -0.3789 -3.1666 -0.7685
H -1.3502 0.2573 1.2741
H 0.4449 -1.8872 2.1953
C -2.7842 1.6152 -0.1454
H 0.3410 -0.8540 -1.3577
H 3.0531 3.0555 -1.3512
C 1.5445 0.4727 1.5906
H 1.8958 2.0943 -2.2535
H 0.5662 -3.6641 -1.0343
C 0.6831 -1.0755 -0.3444
H 2.3327 -0.2519 1.7370
H -0.3182 -3.4295 1.8103
N -3.4842 1.1850 0.8591
H 1.2341 2.2823 0.3412
C 0.5984 0.1973 0.4646
H -0.8199 -2.7576 -1.6756
N -0.7357 0.7014 0.6083
O -0.7875 1.7700 -1.4164
N -0.1886 -2.1060 0.2067
N -4.7807 2.3887 -0.5381
C -1.3294 1.3701 -0.4057
H -1.0564 -3.9153 -0.3619
H 1.1611 0.9628 2.4722
H 1.7278 -1.4067 -0.4044
H 1.3481 -3.1107 1.2832
C 0.3551 -2.6607 1.4357